# Geometry, calculated (isolated molecules, Å, at the energy minimum)

## CC(=O)[C@](N)(C#N)CS(C)(=O)=O, C6H10N2O3S

Rotational constants (GHz): 1.322, 0.641, 0.580

22
CC(=O)[C@](N)(C#N)CS(C)(=O)=O
C 1.7785 0.9623 -1.7183
C 0.5261 0.9335 -0.9047
O 0.1413 1.8542 -0.2250
C -0.3461 -0.3575 -0.9802
N 0.4701 -1.5098 -1.3140
C -1.2788 -0.1299 -2.1000
N -2.0247 0.0483 -2.9653
C -1.2000 -0.4805 0.2959
S -0.2021 -0.6814 1.7816
C -0.4303 0.8078 2.6936
O 1.1798 -0.7456 1.3760
O -0.7700 -1.7608 2.5322
H 2.1608 1.9774 -1.7419
H 1.5923 0.5834 -2.7211
H 2.5094 0.2976 -1.2588
H -0.1095 -2.3043 -1.5487
H 1.0480 -1.7499 -0.5179
H -1.8222 -1.3719 0.2443
H -1.8311 0.3955 0.4316
H -1.4758 0.8861 2.9784
H 0.1953 0.6974 3.5767
H -0.1110 1.6480 2.0855

## C=C[C@H]1C(=O)N[C@H]1[S@](C)=O, C6H9NO2S

Rotational constants (GHz): 1.899, 0.899, 0.687

19
C=C[C@H]1C(=O)N[C@H]1[S@](C)=O
C -1.9517 -0.5441 -2.0720
C -1.6141 -0.8911 -0.8312
C -0.2272 -1.2700 -0.4251
C 0.9263 -0.9413 -1.3908
O 1.2448 -1.2567 -2.5015
N 1.5205 -0.1186 -0.4559
C 0.5351 -0.3501 0.5800
S -0.4038 1.1218 1.0878
C 0.9802 1.9272 1.9044
O -1.3065 0.6389 2.1606
H -1.2240 -0.5234 -2.8713
H -2.9730 -0.2865 -2.3103
H -2.3601 -0.9177 -0.0459
H -0.1800 -2.3100 -0.1006
H 2.4478 0.2718 -0.4232
H 0.8846 -0.8330 1.4945
H 0.5909 2.8396 2.3488
H 1.3642 1.2677 2.6810
H 1.7458 2.1753 1.1707

## C=C[C@H]1C(=O)N[C@@H]1[S@](C)=O, C6H9NO2S

Rotational constants (GHz): 1.649, 0.866, 0.613

19
C=C[C@H]1C(=O)N[C@@H]1[S@](C)=O
C -0.5136 2.1786 1.6966
C -0.8920 1.5054 0.6114
C -0.7996 0.0276 0.4863
C -2.0760 -0.7227 0.0175
O -3.1838 -0.8709 0.4444
N -1.4376 -1.1605 -1.1174
C -0.1718 -0.5262 -0.8224
S 1.1530 -1.7354 -0.5691
C 2.4221 -0.5014 -0.2629
O 1.4267 -2.3267 -1.8996
H -0.6048 3.2530 1.7498
H -0.1138 1.6674 2.5624
H -1.3022 2.0374 -0.2400
H -0.3818 -0.4275 1.3859
H -1.7108 -1.7817 -1.8614
H 0.1644 0.2045 -1.5605
H 2.5164 0.1247 -1.1484
H 2.1547 0.0913 0.6115
H 3.3506 -1.0368 -0.0843